**Isomers (calculated, gas phase, 298.15 K)**

C4H4BrNO2S (±0.4 kcal/mol):

isomer: enthalpy above the lowest of these (kcal/mol)
C[S@](=O)c1cc(Br)no1: 79.9
O=C1NC(=O)[C@H](Br)[C@H]1S: 0.0

C12H19NO4S (±0.3 kcal/mol):

CO[C@H]1O[C@H]2CS[C@H]3CCCO[C@H]3[C@@H]2[C@H]1C(N)=O: 8.1
CO[C@H]1O[C@@H]2CS[C@H]3CCCO[C@H]3[C@@H]2[C@@H]1C(N)=O: 7.7
CO[C@H]1O[C@H]2CS[C@H]3CCCO[C@H]3[C@@H]2[C@@H]1C(N)=O: 7.0
CO[C@H]1O[C@@H]2CS[C@H]3CCCO[C@@H]3[C@H]2[C@@H]1C(N)=O: 0.0

C8H14O2S (±0.5 kcal/mol):

C[S@](=O)[C@@H]1CC[C@@H](C=O)CC1: 33.7
COC(=O)[C@@H]1CC[C@@H](S)CC1: 5.3
CC(=O)O[C@@H]1CC[C@@H](S)CC1: 0.0

C7H12F3NO2S2 (±0.2 kcal/mol):

CS(=O)(=O)[C@H]1S[C@@H](N)CC[C@H]1C(F)(F)F: 3.7
CS(=O)(=O)[C@H]1S[C@H](N)CC[C@H]1C(F)(F)F: 3.0
CS(=O)(=O)[C@H]1S[C@@H](N)CC[C@@H]1C(F)(F)F: 0.8
CS(=O)(=O)[C@H]1S[C@H](N)CC[C@@H]1C(F)(F)F: 0.0

C5H7F3O (±0.19 kcal/mol):

COC/C=C\C(F)(F)F: 3.1
COC/C=C/C(F)(F)F: 0.0

C3H8SSi (±0.2 kcal/mol):

[SiH3][C@H]1C[C@@H]1S: 10.1
[SiH3]/C=C/CS: 3.6
[SiH3]C/C=C\S: 1.9
C/C(S)=C/[SiH3]: 0.0

C9H12BN3O4 (±0.3 kcal/mol):

OB(O)[C@H]1OCC[C@H]2[C@H]1c1nncnc1[C@H]2O: 6.3
OB(O)[C@H]1OCC[C@H]2[C@H]1c1nncnc1[C@@H]2O: 4.1
OB(O)[C@H]1OCC[C@@H]2[C@H]1c1nncnc1[C@H]2O: 1.2
OB(O)[C@H]1OCC[C@H]2[C@@H]1c1nncnc1[C@H]2O: 0.0

C10H8F4 (±0.2 kcal/mol):

Fc1ccc([C@H]2C[C@H]2C(F)(F)F)cc1: 1.9
Fc1ccc([C@H]2C[C@@H]2C(F)(F)F)cc1: 0.0